**Bonds broken and formed, calculated (isolated molecules, 298.15 K, bond dissociation enthalpies in kJ/mol, machine-learned potential, ±1.9 kJ/mol)**

CCC=NCN + OO (hydrogen peroxide) → CO (methanol) + NCN=CCO; broken C-C in CCC=NCN 329, O-O in OO (hydrogen peroxide) 210; formed C-O in CO (methanol) 384, C-O in NCN=CCO 356; ΔH 539 - 740 = -201 kJ/mol